Computed isomers (gas phase, 298.15 K)

**C8H9FO (±0.8 kJ/mol)**

isomer,ΔH relative to the lowest isomer listed (kJ/mol)
CC#C[C@@H]1CC[C@H](F)C1=O,2.3
CC#C[C@@H]1CC[C@@H](F)C1=O,0.0

**C14H15NO2 (±3 kJ/mol)**

isomer,ΔH relative to the lowest isomer listed (kJ/mol)
C=C(C)[C@@H]1C[C@@H]1/C=C/c1ccc([N+](=O)[O-])cc1,0.0
C=CC/C=C/[C@@H]1C[C@H]1c1ccc([N+](=O)[O-])cc1,27.5

**C11H13BO3 (±1 kJ/mol)**

isomer,ΔH relative to the lowest isomer listed (kJ/mol)
C=C(/C=C\B(O)O)c1ccc(OC)cc1,0.5
C=C(/C=C/B(O)O)c1ccc(OC)cc1,0.0